## Computed tautomers (isolated molecules, 298.15 K, machine-learned potential, ±1.7 kJ/mol)

tautomer A	tautomer B	ΔH (A to B) (kJ/mol)	ΔG (A to B) (kJ/mol)
NC(=O)C1=CCC(=S)O1	NC(=O)c1ccc(S)o1	-16.9	-22.7
NC(=O)C1C=CC(=S)O1	NC(=O)c1ccc(S)o1	-3.8	-10.5
N=C(O)c1ccc(S)o1	NC(=O)c1ccc(S)o1	-43.5	-49.2
NC(O)=C1C=CC(=S)O1	NC(=O)c1ccc(S)o1	-64.3	-71.6
CC1CCC(F)=C1O	CC1CCC(F)C1=O	-39.6	-39.4
CC1=C(O)C(F)CC1	CC1CCC(F)C1=O	-18.0	-16.7